Computed positions (Å), relaxed molecules. Atoms in no particular order

24
C7H15NO
C 0.778 -1.378 2.496
H -1.410 1.654 0.676
H -1.110 -0.370 2.577
H 0.377 -2.353 2.216
H -0.693 -1.264 0.233
H 0.776 1.588 -2.746
C 1.361 0.669 -2.714
H 0.912 1.267 -0.208
C -0.434 -0.249 0.549
H 0.249 0.707 2.350
H -2.499 0.272 0.767
C -0.158 -0.263 2.051
H 0.912 -1.367 3.577
N -1.810 0.839 -1.187
H 1.694 -0.266 0.150
H 2.372 0.932 -2.400
C -1.616 0.667 0.252
O 0.247 -1.320 -2.032
H 1.382 0.205 -3.695
H -2.010 -0.055 -1.621
H 1.765 -1.285 2.045
C 0.732 -0.256 -1.710
H -2.602 1.440 -1.365
C 0.784 0.184 -0.260

Bonds of each atom but hydrogen, with their lengths:
C1: H4 1.091, C12 1.522, H13 1.089, H21 1.089
C7: H6 1.090, H16 1.091, H19 1.085, C22 1.503
C9: H5 1.094, C12 1.527, C17 1.525, C24 1.525
C12: C1 1.522, H3 1.093, C9 1.527, H10 1.094
N14: C17 1.462, H20 1.014, H23 1.010
C17: H2 1.094, C9 1.525, H11 1.096, N14 1.462
O18: C22 1.213
C22: C7 1.503, O18 1.213, C24 1.516
C24: H8 1.092, C9 1.525, H15 1.095, C22 1.516

Double bond: O18=C22

SMILES: CC[C@@H](CN)CC(C)=O

Atoms in the order of the SMILES: C1, C12, C9, C17, N14, C24, C22, C7, O18

28
C12H13NO2
C -0.919 -1.909 -1.208
C 2.756 0.213 2.392
H 2.121 -1.576 -0.970
H 1.300 1.641 1.729
C 2.300 -1.072 -0.028
H -0.500 -1.533 0.797
H 3.765 -2.494 0.627
H 2.932 0.719 3.331
H -2.181 -1.266 0.335
C 3.452 -0.952 2.085
C 3.225 -1.592 0.873
C -0.854 0.346 -0.178
C 1.596 0.093 0.271
O -1.740 0.903 -1.160
H 0.659 1.709 -0.786
H -3.891 0.993 -2.667
C -3.823 1.723 -1.862
H 0.675 0.183 -1.663
C -1.148 -1.140 0.014
H -3.338 2.611 -2.262
N -0.716 -2.500 -2.181
H 4.170 -1.355 2.786
O -3.386 0.936 0.373
C -3.000 1.155 -0.747
C 0.556 0.629 -0.676
H -1.034 0.840 0.776
H -4.813 1.965 -1.493
C 1.835 0.730 1.489

Bonds of each atom but hydrogen, with their lengths:
C1: C19 1.462, N21 1.156
C2: H8 1.081, C10 1.391, C28 1.390
C5: H3 1.083, C11 1.392, C13 1.394
C10: C2 1.391, C11 1.389, H22 1.081
C11: C5 1.392, H7 1.080, C10 1.389
C12: O14 1.435, C19 1.527, C25 1.522, H26 1.089
C13: C5 1.394, C25 1.505, C28 1.395
O14: C12 1.435, C24 1.350
C17: H16 1.089, H20 1.088, C24 1.498, H27 1.084
C19: C1 1.462, H6 1.090, H9 1.089, C12 1.527
N21: C1 1.156
O23: C24 1.205
C24: O14 1.350, C17 1.498, O23 1.205
C25: C12 1.522, C13 1.505, H15 1.090, H18 1.090
C28: C2 1.390, H4 1.083, C13 1.395

Double bond: O23=C24
Triple bond: C1#N21
Aromatic bonds: C2:C10, C2:C28, C5:C11, C5:C13, C10:C11, C13:C28

SMILES: CC(=O)O[C@@H](CC#N)Cc1ccccc1

Atoms in the order of the SMILES: C17, C24, O23, O14, C12, C19, C1, N21, C25, C13, C28, C2, C10, C11, C5